Computed positions (Å), relaxed molecules. Atoms in no particular order

| atom | x (Å) | y (Å) | z (Å) |
| --- | --- | --- | --- |
| C1 | -2.729 | -0.907 | 2.567 |
| H2 | -0.199 | -1.681 | 0.393 |
| H3 | 1.783 | 3.252 | -0.655 |
| H4 | 3.056 | -0.825 | -1.025 |
| C5 | 1.274 | 1.211 | -0.770 |
| H6 | 2.036 | -2.125 | -0.423 |
| C7 | -2.359 | -0.551 | 1.340 |
| C8 | 1.765 | 2.289 | -0.164 |
| H9 | 0.651 | -1.686 | -4.381 |
| H10 | 0.881 | 1.287 | -1.779 |
| H11 | -0.508 | 0.314 | 1.969 |
| H12 | -3.667 | -1.414 | 2.742 |
| H13 | -2.991 | -0.749 | 0.483 |
| N14 | -1.389 | 1.509 | 0.527 |
| C15 | 1.209 | -0.147 | -0.137 |
| H16 | 1.677 | -0.086 | 0.851 |
| H17 | 2.148 | 2.241 | 0.847 |
| O18 | -1.838 | 1.586 | -0.605 |
| H19 | -2.104 | -0.701 | 3.425 |
| C20 | 2.023 | -1.170 | -0.952 |
| H21 | -0.747 | -0.654 | -0.922 |
| C22 | -1.056 | 0.127 | 1.048 |
| C23 | -0.226 | -0.649 | 0.036 |
| O24 | -1.223 | 2.448 | 1.287 |
| C25 | 1.494 | -1.381 | -2.299 |
| C26 | 1.039 | -1.541 | -3.403 |

Bonds of each atom but hydrogen, with their lengths:
C1: C7 1.330, H12 1.081, H19 1.081
C5: C8 1.331, H10 1.085, C15 1.500
C7: C1 1.330, H13 1.083, C22 1.498
C8: H3 1.081, C5 1.331, H17 1.082
N14: O18 1.220, C22 1.514, O24 1.219
C15: C5 1.500, H16 1.095, C20 1.541, C23 1.530
O18: N14 1.220
C20: H4 1.092, H6 1.092, C15 1.541, C25 1.462
C22: C7 1.498, H11 1.088, N14 1.514, C23 1.522
C23: H2 1.092, C15 1.530, H21 1.091, C22 1.522
O24: N14 1.219
C25: C20 1.462, C26 1.205
C26: H9 1.062, C25 1.205

Double bonds: C1=C7, C5=C8, N14=O24
Triple bond: C25#C26

C15 [C@@H]: H16, C5, C23 clockwise seen from C20
C22 [C@H]: H11, C7, N14 anticlockwise seen from C23

SMILES: C#CC[C@@H](C=C)C[C@H](C=C)[N+](=O)[O-]

Atoms in the order of the SMILES: C26, C25, C20, C15, C5, C8, C23, C22, C7, C1, N14, O24, O18

| atom | x (Å) | y (Å) | z (Å) |
| --- | --- | --- | --- |
| C1 | 0.775 | -0.889 | 2.353 |
| N2 | 0.080 | -0.323 | 1.216 |
| H3 | 1.937 | 0.621 | 0.734 |
| H4 | 0.310 | 0.421 | -3.650 |
| C5 | 1.669 | -2.029 | 1.924 |
| C6 | 0.681 | 0.594 | -0.952 |
| H7 | 1.414 | 1.141 | -1.533 |
| H8 | -1.744 | -0.084 | 2.203 |
| H9 | 1.315 | -2.584 | 1.038 |
| H10 | -0.723 | 1.371 | 2.229 |
| H11 | -2.417 | 1.186 | -2.386 |
| C12 | -1.044 | 0.515 | 1.622 |
| C13 | 0.973 | 0.328 | 0.325 |
| C14 | -0.598 | 0.152 | -3.132 |
| C15 | -0.566 | 0.202 | -1.626 |
| O16 | 2.681 | -2.338 | 2.502 |
| H17 | -1.154 | -0.541 | -1.105 |
| H18 | -1.555 | 0.891 | 0.741 |
| C19 | -1.340 | 1.237 | -2.415 |
| H20 | -0.928 | 2.234 | -2.447 |
| H21 | 1.373 | -0.160 | 2.917 |
| H22 | -1.171 | -0.636 | -3.595 |
| H23 | 0.034 | -1.312 | 3.038 |

Bonds of each atom but hydrogen, with their lengths:
C1: N2 1.448, C5 1.511, H21 1.099, H23 1.094
N2: C1 1.448, C12 1.460, C13 1.420
C5: C1 1.511, H9 1.104, O16 1.206
C6: H7 1.084, C13 1.337, C15 1.471
C12: N2 1.460, H8 1.089, H10 1.097, H18 1.086
C13: N2 1.420, H3 1.087, C6 1.337
C14: H4 1.079, C15 1.507, C19 1.497, H22 1.079
C15: C6 1.471, C14 1.507, H17 1.081, C19 1.514
O16: C5 1.206
C19: H11 1.079, C14 1.497, C15 1.514, H20 1.079

Double bonds: C5=O16, C6=C13

C13=C6 Z: N2 and C15 on the same side

SMILES: CN(/C=C\C1CC1)CC=O

Atoms in the order of the SMILES: C12, N2, C13, C6, C15, C19, C14, C1, C5, O16

| atom | x (Å) | y (Å) | z (Å) |
| --- | --- | --- | --- |
| H1 | -0.440 | -1.358 | -2.023 |
| C2 | -1.657 | -1.710 | 0.381 |
| C3 | -0.092 | -0.646 | -1.285 |
| C4 | -0.139 | 0.211 | 0.949 |
| C5 | 1.321 | 1.216 | -0.706 |
| N6 | 1.659 | 2.851 | 2.375 |
| C7 | 1.284 | 2.098 | 1.578 |
| H8 | -0.512 | 0.189 | 1.964 |
| C9 | 0.816 | 1.165 | 0.594 |
| C10 | 0.860 | 0.302 | -1.643 |
| H11 | -2.654 | -1.305 | 0.207 |
| H12 | -1.587 | -1.980 | 1.432 |
| C13 | -0.606 | -0.703 | 0.010 |
| H14 | -1.558 | -2.615 | -0.214 |
| H15 | 1.245 | 0.326 | -2.651 |
| H16 | 2.061 | 1.958 | -0.968 |

Bonds of each atom but hydrogen, with their lengths:
C2: H11 1.090, H12 1.087, C13 1.502, H14 1.088
C3: H1 1.083, C10 1.390, C13 1.394
C4: H8 1.082, C9 1.396, C13 1.391
C5: C9 1.396, C10 1.388, H16 1.080
N6: C7 1.159
C7: N6 1.159, C9 1.434
C9: C4 1.396, C5 1.396, C7 1.434
C10: C3 1.390, C5 1.388, H15 1.079
C13: C2 1.502, C3 1.394, C4 1.391

Triple bond: N6#C7
Aromatic bonds: C3:C10, C3:C13, C4:C9, C4:C13, C5:C9, C5:C10

SMILES: Cc1cccc(C#N)c1

Atoms in the order of the SMILES: C2, C13, C3, C10, C5, C9, C7, N6, C4

| atom | x (Å) | y (Å) | z (Å) |
| --- | --- | --- | --- |
| H1 | 1.700 | 3.473 | -0.751 |
| C2 | -2.471 | -1.342 | -1.005 |
| C3 | 0.532 | -0.201 | 0.492 |
| H4 | -0.583 | -2.853 | 1.194 |
| O5 | -1.480 | -0.434 | -0.811 |
| H6 | 2.652 | 1.281 | 1.172 |
| C7 | 2.326 | 2.975 | -0.023 |
| C8 | 0.835 | 1.024 | 0.023 |
| C9 | -0.621 | -0.970 | 0.103 |
| C10 | 2.008 | 1.759 | 0.442 |
| H11 | -3.234 | -1.061 | -1.708 |
| H12 | 1.181 | -0.676 | 1.217 |
| C13 | -2.272 | -2.444 | -0.241 |
| C14 | -1.064 | -2.204 | 0.483 |
| H15 | 3.211 | 3.493 | 0.314 |
| H16 | -2.903 | -3.312 | -0.200 |
| H17 | 0.180 | 1.491 | -0.702 |

Bonds of each atom but hydrogen, with their lengths:
C2: O5 1.358, H11 1.075, C13 1.356
C3: C8 1.346, C9 1.439, H12 1.083
O5: C2 1.358, C9 1.364
C7: H1 1.082, C10 1.340, H15 1.079
C8: C3 1.346, C10 1.446, H17 1.083
C9: C3 1.439, O5 1.364, C14 1.365
C10: H6 1.084, C7 1.340, C8 1.446
C13: C2 1.356, C14 1.429, H16 1.074
C14: H4 1.076, C9 1.365, C13 1.429

Double bonds: C3=C8, C7=C10
Aromatic bonds: C2:O5, C2:C13, O5:C9, C9:C14, C13:C14

C8=C3 E: C10 and C9 on opposite sides

SMILES: C=C/C=C/c1ccco1

Atoms in the order of the SMILES: C7, C10, C8, C3, C9, C14, C13, C2, O5

| atom | x (Å) | y (Å) | z (Å) |
| --- | --- | --- | --- |
| C1 | -1.228 | 0.274 | 1.845 |
| N2 | 2.293 | 0.671 | -0.840 |
| H3 | -4.624 | -1.760 | 1.129 |
| H4 | 1.270 | 0.975 | 2.369 |
| C5 | -0.296 | -0.882 | -0.034 |
| Br6 | 4.539 | 2.437 | -1.381 |
| H7 | -1.117 | 0.952 | 2.682 |
| H8 | -4.440 | -1.403 | -0.586 |
| H9 | 0.548 | -1.120 | -0.667 |
| H10 | 4.250 | 0.024 | -0.754 |
| C11 | -3.955 | -1.863 | 0.277 |
| C12 | 2.213 | 0.895 | 0.551 |
| C13 | -1.522 | -1.489 | -0.259 |
| H14 | -1.623 | -2.194 | -1.076 |
| H15 | 3.107 | 1.323 | 0.991 |
| H16 | -3.838 | -2.924 | 0.060 |
| H17 | -3.294 | -0.111 | 2.260 |
| H18 | 0.328 | 1.245 | -1.282 |
| C19 | -2.627 | -1.217 | 0.551 |
| C20 | 1.330 | 1.388 | -1.670 |
| H21 | 1.562 | 2.456 | -1.694 |
| C22 | 3.585 | 0.629 | -1.356 |
| H23 | 3.597 | 0.346 | -2.401 |
| C24 | -2.458 | -0.328 | 1.609 |
| C25 | -0.128 | 0.023 | 1.022 |
| C26 | 1.154 | 0.657 | 1.340 |
| H27 | 1.374 | 0.993 | -2.685 |

Bonds of each atom but hydrogen, with their lengths:
C1: H7 1.083, C24 1.390, C25 1.397
N2: C12 1.411, C20 1.460, C22 1.392
C5: H9 1.082, C13 1.386, C25 1.401
Br6: C22 2.044
C11: H3 1.088, H8 1.092, H16 1.089, C19 1.502
C12: N2 1.411, H15 1.084, C26 1.342
C13: C5 1.386, H14 1.084, C19 1.397
C19: C11 1.502, C13 1.397, C24 1.392
C20: N2 1.460, H18 1.084, H21 1.093, H27 1.090
C22: N2 1.392, Br6 2.044, H10 1.082, H23 1.083
C24: C1 1.390, H17 1.082, C19 1.392
C25: C1 1.397, C5 1.401, C26 1.465
C26: H4 1.083, C12 1.342, C25 1.465

Double bond: C12=C26
Aromatic bonds: C1:C24, C1:C25, C5:C13, C5:C25, C13:C19, C19:C24

C26=C12 Z: C25 and N2 on the same side

SMILES: Cc1ccc(/C=C\N(C)CBr)cc1

Atoms in the order of the SMILES: C11, C19, C13, C5, C25, C26, C12, N2, C20, C22, Br6, C1, C24

| atom | x (Å) | y (Å) | z (Å) |
| --- | --- | --- | --- |
| H1 | 0.386 | 1.549 | 2.898 |
| P2 | 0.510 | 0.498 | -0.619 |
| Cl3 | 2.312 | -1.583 | 2.429 |
| H4 | -1.269 | 2.151 | -0.509 |
| C5 | 1.137 | -0.441 | 2.044 |
| C6 | 0.352 | -1.099 | -1.518 |
| H7 | -0.585 | -1.604 | -1.280 |
| C8 | -1.112 | 1.235 | -1.075 |
| C9 | 0.537 | 0.668 | 2.307 |
| H10 | -1.111 | 1.488 | -2.134 |
| C11 | 0.074 | -0.098 | 1.055 |
| H12 | 0.394 | -0.920 | -2.592 |
| H13 | -1.937 | 0.548 | -0.878 |
| H14 | 1.184 | -1.749 | -1.249 |
| H15 | -0.871 | -0.643 | 1.121 |

Bonds of each atom but hydrogen, with their lengths:
P2: C6 1.839, C8 1.839, C11 1.830
Cl3: C5 1.683
C5: Cl3 1.683, C9 1.288, C11 1.492
C6: P2 1.839, H7 1.091, H12 1.090, H14 1.090
C8: P2 1.839, H4 1.088, H10 1.089, H13 1.092
C9: H1 1.072, C5 1.288, C11 1.539
C11: P2 1.830, C5 1.492, C9 1.539, H15 1.093

Double bond: C5=C9

SMILES: CP(C)[C@@H]1C=C1Cl

Atoms in the order of the SMILES: C8, P2, C6, C11, C9, C5, Cl3

| atom | x (Å) | y (Å) | z (Å) |
| --- | --- | --- | --- |
| C1 | -0.901 | -1.125 | -1.251 |
| C2 | 2.476 | 2.068 | 3.387 |
| C3 | 0.007 | -0.176 | 0.790 |
| O4 | -0.673 | -1.101 | -2.584 |
| H5 | 2.093 | 1.482 | 0.100 |
| C6 | 0.070 | -0.274 | -0.544 |
| H7 | -3.406 | -1.033 | -2.650 |
| C8 | 1.468 | 1.284 | 3.914 |
| F9 | 3.250 | 2.778 | 4.220 |
| H10 | -1.692 | -2.887 | -2.871 |
| H11 | -1.053 | -2.055 | -4.321 |
| H12 | -0.774 | -0.744 | 1.284 |
| H13 | 1.317 | 1.249 | 4.983 |
| C14 | -2.876 | -1.261 | -3.571 |
| C15 | -1.538 | -1.928 | -3.359 |
| C16 | 0.879 | 0.611 | 1.655 |
| H17 | -0.123 | -0.061 | 3.428 |
| C18 | 1.913 | 1.419 | 1.164 |
| O19 | -1.789 | -1.768 | -0.746 |
| C20 | 2.714 | 2.150 | 2.024 |
| F21 | -3.638 | -2.094 | -4.325 |
| H22 | 3.513 | 2.779 | 1.660 |
| H23 | 0.802 | 0.239 | -1.150 |
| F24 | -2.712 | -0.112 | -4.272 |
| C25 | 0.673 | 0.558 | 3.037 |

Bonds of each atom but hydrogen, with their lengths:
C1: O4 1.353, C6 1.472, O19 1.207
C2: C8 1.381, F9 1.341, C20 1.386
C3: C6 1.339, H12 1.085, C16 1.459
O4: C1 1.353, C15 1.426
C6: C1 1.472, C3 1.339, H23 1.080
C8: C2 1.381, H13 1.080, C25 1.389
F9: C2 1.341
C14: H7 1.087, C15 1.510, F21 1.358, F24 1.356
C15: O4 1.426, H10 1.087, H11 1.085, C14 1.510
C16: C3 1.459, C18 1.401, C25 1.398
C18: H5 1.081, C16 1.401, C20 1.384
O19: C1 1.207
C20: C2 1.386, C18 1.384, H22 1.080
F21: C14 1.358
F24: C14 1.356
C25: C8 1.389, C16 1.398, H17 1.082

Double bonds: C1=O19, C3=C6
Aromatic bonds: C2:C8, C2:C20, C8:C25, C16:C18, C16:C25, C18:C20

C6=C3 E: C1 and C16 on opposite sides

SMILES: O=C(/C=C/c1ccc(F)cc1)OCC(F)F

Atoms in the order of the SMILES: O19, C1, C6, C3, C16, C18, C20, C2, F9, C8, C25, O4, C15, C14, F24, F21

| atom | x (Å) | y (Å) | z (Å) |
| --- | --- | --- | --- |
| H1 | -2.223 | -0.157 | 1.193 |
| O2 | 0.828 | 1.133 | 0.558 |
| H3 | 0.025 | 0.131 | 2.194 |
| H4 | -2.149 | -1.492 | -0.002 |
| H5 | -0.810 | 1.642 | 1.719 |
| H6 | 2.146 | -1.878 | -0.603 |
| H7 | 2.233 | -0.986 | 0.936 |
| H8 | 1.439 | -2.576 | 0.867 |
| C9 | 1.625 | -1.654 | 0.326 |
| H10 | -3.401 | -0.219 | -0.146 |
| H11 | 1.025 | -0.301 | -2.376 |
| O12 | -1.529 | 0.017 | -2.236 |
| C13 | 0.382 | 0.233 | -0.396 |
| C14 | -2.382 | -0.447 | 0.160 |
| O15 | 0.345 | -1.084 | 0.068 |
| S16 | -1.380 | 0.543 | -0.910 |
| H17 | 1.023 | 1.438 | -2.038 |
| H18 | 0.789 | 1.708 | 2.484 |
| O19 | -1.661 | 1.926 | -0.650 |
| C20 | 0.154 | 1.142 | 1.810 |
| H21 | 2.284 | 0.426 | -1.333 |
| C22 | 1.236 | 0.454 | -1.626 |

Bonds of each atom but hydrogen, with their lengths:
O2: C13 1.385, C20 1.422
C9: H6 1.088, H7 1.090, H8 1.085, O15 1.425
O12: S16 1.434
C13: O2 1.385, O15 1.397, S16 1.861, C22 1.514
C14: H1 1.085, H4 1.083, H10 1.088, S16 1.769
O15: C9 1.425, C13 1.397
S16: O12 1.434, C13 1.861, C14 1.769, O19 1.435
O19: S16 1.435
C20: O2 1.422, H3 1.089, H5 1.090, H18 1.085
C22: H11 1.085, C13 1.514, H17 1.088, H21 1.089

Double bonds: O12=S16, S16=O19

SMILES: COC(C)(OC)S(C)(=O)=O

Atoms in the order of the SMILES: C20, O2, C13, C22, O15, C9, S16, C14, O12, O19